## Calculated geometry of O/C(=C/[C@@H]1CO1)CC(F)F, C6H8F2O2 (gas phase, Å, at the energy minimum)

18
O/C(=C/[C@@H]1CO1)CC(F)F C6H8F2O2
O -1.373 -1.987 0.537
C -0.844 -0.739 0.370
C -1.297 0.027 -0.625
C -0.816 1.400 -0.899
C -0.002 1.685 -2.082
O 0.596 1.641 -0.786
C 0.198 -0.327 1.368
C 1.530 -0.975 1.097
F 2.420 -0.633 2.059
F 1.397 -2.341 1.156
H -0.737 -2.532 1.008
H -2.069 -0.374 -1.269
H -1.412 2.220 -0.511
H 0.268 0.863 -2.732
H -0.038 2.668 -2.534
H -0.117 -0.620 2.371
H 0.348 0.748 1.347
H 1.949 -0.723 0.126

Rotational constants (GHz): 1.901, 0.899, 0.681